Computed reaction energies (gas phase, 298.15 K, from a machine-learned potential, ±0.7 kcal/mol)

reaction: type | ΔH (kcal/mol)
CCC1CC(C=O)OC1=O + hydrogen peroxide, OO = CCC1CC(C(=O)O)OC1=O + water, O: oxidation of the C(=O)-H group with hydrogen peroxide | -87.0
CCC1CC(C=O)OC1=O + chlorine, ClCl = CCC1C(=O)OC(C=O)C1Cl + hydrogen chloride, Cl: chlorination of a saturated carbon | -27.8
CCC1CC(C=O)OC1=O + hydroxylamine, NO = CCC1CC(C=NO)OC1=O + water, O: oxime formation | -14.2
CCC1CC(C=O)OC1=O + water, O = CCC1CC(C(O)O)OC1=O: hydration of the carbonyl group | -10.0